## Calculated bond strengths (gas phase, 298.15 K, machine-learned potential, ±0.02 eV)

### NCn1ncnn1

{"bond": "C-N", "radicals_formed": "amino radical ([NH2]) + [CH2]n1ncnn1", "bond_dissociation_enthalpy_ev": 3.671}
{"bond": "C-N", "radicals_formed": "[CH2]N + C1=N[N]N=N1", "bond_dissociation_enthalpy_ev": 4.279}
{"bond": "N-H", "radicals_formed": "[NH]Cn1ncnn1 + hydrogen atom ([H])", "bond_dissociation_enthalpy_ev": 4.530}
{"bond": "C-H", "radicals_formed": "N[CH]n1ncnn1 + hydrogen atom ([H])", "bond_dissociation_enthalpy_ev": 3.894}
{"bond": "C-H", "radicals_formed": "NCn1n[c]nn1 + hydrogen atom ([H])", "bond_dissociation_enthalpy_ev": 5.253}

### CC(=O)c1cc2ccc(C(N)=O)cc2o1

{"bond": "C-C", "radicals_formed": "methyl radical ([CH3]) + NC(=O)c1ccc2cc([C]=O)oc2c1", "bond_dissociation_enthalpy_ev": 3.800}
{"bond": "C-C", "radicals_formed": "acetyl radical (C[C]=O) + NC(=O)c1ccc2c[c]oc2c1", "bond_dissociation_enthalpy_ev": 4.577}
{"bond": "C-C", "radicals_formed": "CC(=O)c1cc2cc[c]cc2o1 + N[C]=O", "bond_dissociation_enthalpy_ev": 4.372}
{"bond": "C-N", "radicals_formed": "CC(=O)c1cc2ccc([C]=O)cc2o1 + amino radical ([NH2])", "bond_dissociation_enthalpy_ev": 4.252}
{"bond": "C-H", "radicals_formed": "[CH2]C(=O)c1cc2ccc(C(N)=O)cc2o1 + hydrogen atom ([H])", "bond_dissociation_enthalpy_ev": 4.156}
{"bond": "C-H", "radicals_formed": "CC(=O)c1[c]c2ccc(C(N)=O)cc2o1 + hydrogen atom ([H])", "bond_dissociation_enthalpy_ev": 5.265}
{"bond": "C-H", "radicals_formed": "CC(=O)c1cc2[c]cc(C(N)=O)cc2o1 + hydrogen atom ([H])", "bond_dissociation_enthalpy_ev": 4.941}
{"bond": "C-H", "radicals_formed": "CC(=O)c1cc2c[c]c(C(N)=O)cc2o1 + hydrogen atom ([H])", "bond_dissociation_enthalpy_ev": 4.831}
{"bond": "N-H", "radicals_formed": "CC(=O)c1cc2ccc(C([NH])=O)cc2o1 + hydrogen atom ([H])", "bond_dissociation_enthalpy_ev": 4.783}
{"bond": "C-H", "radicals_formed": "CC(=O)c1cc2ccc(C(N)=O)[c]c2o1 + hydrogen atom ([H])", "bond_dissociation_enthalpy_ev": 4.927}

### CON1CCC(C(=O)O)C1

{"bond": "C-O", "radicals_formed": "methyl radical ([CH3]) + [O]N1CCC(C(=O)O)C1", "bond_dissociation_enthalpy_ev": 2.349}
{"bond": "N-O", "radicals_formed": "methoxy radical (C[O]) + O=C(O)C1CC[N]C1", "bond_dissociation_enthalpy_ev": 2.275}
{"bond": "C-C", "radicals_formed": "CON1C[CH]CC1 + O=[C]O", "bond_dissociation_enthalpy_ev": 3.946}
{"bond": "C-O", "radicals_formed": "CON1CCC([C]=O)C1 + hydroxyl radical ([OH])", "bond_dissociation_enthalpy_ev": 4.737}
{"bond": "C-H", "radicals_formed": "[CH2]ON1CCC(C(=O)O)C1 + hydrogen atom ([H])", "bond_dissociation_enthalpy_ev": 4.183}
{"bond": "C-H", "radicals_formed": "CON1[CH]CC(C(=O)O)C1 + hydrogen atom ([H])", "bond_dissociation_enthalpy_ev": 4.109}
{"bond": "C-H", "radicals_formed": "CON1C[CH]C(C(=O)O)C1 + hydrogen atom ([H])", "bond_dissociation_enthalpy_ev": 4.320}
{"bond": "C-H", "radicals_formed": "CON1CC[C](C(=O)O)C1 + hydrogen atom ([H])", "bond_dissociation_enthalpy_ev": 3.943}
{"bond": "O-H", "radicals_formed": "CON1CCC(C([O])=O)C1 + hydrogen atom ([H])", "bond_dissociation_enthalpy_ev": 4.709}
{"bond": "C-H", "radicals_formed": "CON1[CH]C(C(=O)O)CC1 + hydrogen atom ([H])", "bond_dissociation_enthalpy_ev": 4.105}